Calculated electron affinities of radicals (gas phase, 298.15 K, from a machine-learned potential, ±0.5 kcal/mol)

radical                       anion                          electron affinity (kcal/mol)
[CH2]C(=O)C(=O)C[N+](=O)[O-]  [CH2-]C(=O)C(=O)C[N+](=O)[O-]  68.9
C=CCCCCCC[NH]                 C=CCCCCCC[NH-]                 18.1
[CH2]C(=O)OC1CN(OC)CCO1       [CH2-]C(=O)OC1CN(OC)CCO1       45.6
N#Cc1cscc1[O]                 N#Cc1cscc1[O-]                 63.1
[O]Nc1ccccc1Cl                [O-]Nc1ccccc1Cl                31.3
O[N]c1ccccc1Cl                O[N-]c1ccccc1Cl                38.2
CN(C)C1CN(C[O])CCO1           CN(C)C1CN(C[O-])CCO1           52.1